Computed positions (bohr), molecules relaxed and distorted. Atoms in the order of the SMILES, hydrogens last

O[C@H]1CO1:

0.0202 hartree higher:
8
positions
O -0.221 -0.990 2.926
C -0.341 -1.017 0.174
C -0.095 1.091 -1.324
O 1.926 -0.597 -1.265
H 0.757 0.420 3.362
H -1.201 -2.750 -0.297
H -0.843 1.061 -3.263
H 0.076 2.832 -0.548

Relaxed:
8
positions
O -0.199 -0.981 2.862
C -0.284 -1.116 0.272
C -0.158 1.094 -1.366
O 1.963 -0.615 -1.058
H 0.885 0.401 3.322
H -1.300 -2.793 -0.301
H -1.016 1.078 -3.220
H 0.108 2.934 -0.510

C=C[C@H](C[C@@H](C=C)C(C)C)SC:

Relaxed:
32
positions
C -5.197 2.459 1.122
C -2.897 2.957 0.222
C -1.624 1.462 -1.802
C 1.035 0.633 -1.039
C 1.015 -1.209 1.198
C -0.283 -3.623 0.469
C -2.280 -4.580 1.669
C 3.683 -1.730 2.261
C 5.532 -2.713 0.281
C 4.770 0.589 3.581
S -1.327 3.361 -4.657
C -4.613 3.677 -5.470
H -6.054 3.625 2.565
H -6.273 0.861 0.436
H -1.843 4.572 0.925
H -2.765 -0.193 -2.270
H 1.944 -0.250 -2.668
H 2.134 2.315 -0.569
H -0.084 -0.353 2.728
H 0.480 -4.627 -1.151
H -3.106 -3.619 3.274
H -3.134 -6.340 1.083
H 3.436 -3.205 3.689
H 5.956 -1.266 -1.122
H 7.310 -3.249 1.173
H 4.803 -4.369 -0.703
H 6.546 0.117 4.511
H 5.162 2.108 2.245
H 3.476 1.314 5.011
H -5.656 4.609 -3.965
H -4.701 4.824 -7.173
H -5.440 1.835 -5.858

0.0961 hartree higher:
32
positions
C -5.280 2.392 1.074
C -2.920 3.136 0.337
C -1.520 1.514 -1.809
C 0.963 0.558 -1.268
C 1.054 -1.185 1.134
C -0.361 -3.659 0.451
C -2.204 -4.518 1.748
C 3.707 -1.660 2.396
C 5.449 -2.657 0.264
C 4.723 0.660 3.641
S -1.329 3.176 -4.689
C -4.683 3.650 -5.524
H -6.009 3.665 2.583
H -6.297 0.958 0.555
H -1.889 4.597 0.978
H -2.872 -0.322 -2.239
H 1.872 -0.148 -2.757
H 2.061 2.202 -0.466
H -0.068 -0.364 2.619
H 0.413 -4.629 -1.195
H -3.164 -3.518 3.246
H -3.212 -6.287 1.077
H 3.457 -3.245 3.665
H 5.954 -1.347 -1.099
H 7.326 -3.123 1.138
H 4.825 -4.435 -0.523
H 6.680 0.123 4.475
H 5.183 2.331 2.169
H 3.313 1.458 5.029
H -5.850 4.426 -4.074
H -4.495 4.928 -7.025
H -5.459 1.893 -5.759

CC#C[C@H]1C[C@H]1/C=C\c1ccc(F)cc1:

0.0157 hartree higher:
28
positions
C 7.410 -0.048 7.106
C 4.999 -0.822 6.126
C 3.110 -1.492 5.138
C 0.700 -2.334 4.129
C -1.616 -0.697 4.270
C -0.468 -1.124 1.719
C 1.076 1.008 0.527
C 0.655 1.937 -1.794
C -1.357 1.259 -3.552
C -3.754 0.623 -2.802
C -5.624 -0.016 -4.586
C -5.034 -0.112 -7.134
F -6.848 -0.707 -8.802
C -2.547 0.501 -7.964
C -0.756 1.152 -6.227
H 8.579 0.867 5.738
H 8.429 -1.679 7.942
H 7.063 1.285 8.675
H 0.268 -4.370 4.137
H -3.469 -1.584 4.612
H -1.273 1.195 5.137
H -1.414 -2.344 0.421
H 2.552 1.723 1.572
H 2.044 3.324 -2.477
H -4.282 0.638 -0.832
H -7.541 -0.461 -4.015
H -2.127 0.490 -9.958
H 1.134 1.564 -6.866

Relaxed:
28
positions
C 7.385 -0.008 7.148
C 4.995 -0.835 6.048
C 3.018 -1.535 5.149
C 0.657 -2.352 4.075
C -1.622 -0.655 4.245
C -0.381 -1.080 1.713
C 1.072 0.962 0.504
C 0.704 1.889 -1.827
C -1.298 1.182 -3.618
C -3.758 0.601 -2.840
C -5.619 -0.033 -4.580
C -5.000 -0.075 -7.117
F -6.793 -0.686 -8.809
C -2.604 0.521 -7.974
C -0.770 1.159 -6.208
H 8.573 0.893 5.729
H 8.418 -1.609 7.921
H 7.064 1.342 8.668
H 0.300 -4.358 4.201
H -3.437 -1.522 4.584
H -1.333 1.167 5.118
H -1.376 -2.334 0.445
H 2.627 1.717 1.602
H 2.036 3.290 -2.504
H -4.237 0.704 -0.858
H -7.526 -0.469 -3.997
H -2.204 0.486 -9.974
H 1.111 1.638 -6.845

OB(O)[C@@H]1CC[C@@H]1B(O)O:

Relaxed:
20
positions
O -3.143 3.521 0.531
B -3.023 1.381 1.933
O -4.977 1.053 3.597
C -0.769 -0.588 1.757
C 1.963 0.306 2.386
C 2.980 -1.630 0.474
C 0.307 -1.665 -0.796
B 0.335 0.029 -3.227
O 0.648 2.599 -3.044
O 0.229 -0.924 -5.623
H -1.763 3.654 -0.646
H -4.817 -0.470 4.553
H -1.167 -2.230 2.949
H 2.583 0.149 4.340
H 2.280 2.231 1.730
H 4.597 -1.084 -0.679
H 3.380 -3.440 1.371
H -0.389 -3.552 -1.258
H 0.744 3.377 -4.681
H -0.003 -2.717 -5.667

0.0193 hartree higher:
20
positions
O -3.143 3.521 0.531
B -3.023 1.381 1.933
O -4.977 1.053 3.597
C -0.769 -0.588 1.757
C 1.963 0.306 2.386
C 2.980 -1.630 0.474
C 0.307 -1.665 -0.796
B 0.335 0.029 -3.227
O 0.648 2.599 -3.044
O 0.229 -0.924 -5.623
H -1.763 3.654 -0.646
H -4.817 -0.470 4.553
H -1.167 -2.230 2.949
H 2.709 0.119 4.730
H 2.280 2.231 1.730
H 4.597 -1.084 -0.679
H 3.380 -3.440 1.371
H -0.389 -3.552 -1.258
H 0.744 3.377 -4.681
H -0.003 -2.717 -5.667

C=C(C)CO[P@](=O)(O)OC:

Relaxed:
21
positions
C 2.226 2.503 4.719
C 0.891 2.708 2.592
C -1.474 4.246 2.371
C 1.775 1.420 0.238
O -0.249 -0.162 -0.690
P 0.262 -1.808 -3.108
O 2.674 -3.140 -3.171
O -0.152 0.118 -5.356
O -2.183 -3.474 -3.244
C -2.362 -5.591 -1.559
H 3.915 1.357 4.802
H 1.668 3.492 6.419
H -1.257 5.706 0.931
H -1.942 5.148 4.159
H -3.051 3.057 1.790
H 3.432 0.255 0.585
H 2.215 2.813 -1.224
H 0.902 -0.316 -6.769
H -4.045 -6.622 -2.108
H -0.699 -6.783 -1.749
H -2.543 -4.931 0.378

0.1857 hartree higher:
21
positions
C 2.270 2.585 4.464
C 0.694 2.787 2.611
C -1.354 4.425 2.287
C 1.677 1.336 0.233
O -0.394 -0.203 -0.367
P 0.313 -1.813 -3.127
O 2.467 -2.929 -3.286
O -0.135 0.302 -5.652
O -2.278 -3.233 -3.109
C -2.328 -5.571 -1.572
H 3.811 1.067 4.761
H 1.505 3.676 6.423
H -1.396 5.699 0.830
H -1.961 5.026 4.089
H -2.981 3.239 1.724
H 3.554 0.204 0.666
H 2.239 2.486 -1.352
H 0.739 -0.267 -6.750
H -3.840 -6.682 -2.274
H -0.583 -6.967 -1.762
H -2.606 -4.928 0.348

CC#C[C@](O)(C#N)CCCl:

0.0627 hartree higher:
18
positions
C -6.762 -1.115 -0.130
C -4.206 -0.345 0.172
C -1.835 -0.012 0.378
C 0.737 0.669 0.743
O 1.524 -0.257 3.334
C 1.096 3.316 0.407
N 1.519 5.595 0.158
C 2.289 -0.745 -1.133
C 5.205 -0.328 -0.627
Cl 6.929 -2.029 -3.033
H -7.264 -2.791 0.666
H -7.174 -1.053 -2.243
H -7.996 0.540 0.740
H 0.445 0.502 4.518
H 1.868 -0.302 -2.916
H 1.990 -2.638 -0.826
H 5.915 -0.862 1.022
H 5.668 1.773 -0.983

Relaxed:
18
positions
C -6.792 -1.003 -0.228
C -4.124 -0.413 0.131
C -1.917 0.075 0.420
C 0.766 0.654 0.806
O 1.603 -0.074 3.241
C 1.147 3.421 0.470
N 1.492 5.562 0.221
C 2.404 -0.788 -1.101
C 5.195 -0.275 -0.725
Cl 6.971 -1.985 -3.025
H -7.255 -2.801 0.653
H -7.232 -1.129 -2.232
H -7.972 0.458 0.606
H 0.400 0.529 4.461
H 1.830 -0.252 -3.002
H 2.007 -2.789 -0.842
H 5.834 -0.896 1.121
H 5.647 1.711 -0.977